Tautomeric equilibria (calculated, gas phase, 298.15 K, ±1.5 kJ/mol):

tautomer A: tautomer B; ΔH (A to B) (kJ/mol); ΔG (A to B) (kJ/mol)
COC(=N)CC(=O)O: COC(=N)C=C(O)O; 41; 47
COC(=N)CC(=O)O: COC(N)=CC(=O)O; -10; -7
COC(=N)CC(C)=O: C=C(O)CC(=N)OC; 45; 51
COC(=N)CC(C)=O: C=C(O)C=C(N)OC; 72; 76
COC(=N)CC(C)=O: COC(N)=CC(C)=O; -14; -14
COC(=N)CC(C)=O: COC(=N)C=C(C)O; -5; 2
COC(=O)COC(C)=N: COC(O)=COC(C)=N; 107; 108
N=C(CC=O)OCO: N=C(C=CO)OCO; 3; 6
N=C(CC=O)OCO: NC(=CC=O)OCO; -4; -1